Calculated tautomers (gas phase, 298.15 K, ±2 kJ/mol)

tautomer A: tautomer B | ΔH (A to B) (kJ/mol) | ΔG (A to B) (kJ/mol)
- CSc1cccc(C(=N)O)n1: CSc1cccc(C(N)=O)n1 | -54.2 | -55.8
- COC=C(O)OC(C)C: COCC(=O)OC(C)C | -103.5 | -102.3
- N=C(N)C(O)NCCl: NC(N)C(=O)NCCl | -42.0 | -43.2
- NC(N)C(O)=NCCl: NC(N)C(=O)NCCl | -57.1 | -58.0
- NC(N)=C(O)NCCl: NC(N)C(=O)NCCl | -84.3 | -85.5
- C=C(O)Nc1cnc(S(N)(=O)=O)[nH]c1=N: CC(=O)Nc1cnc(S(N)(=O)=O)nc1N | -139.4 | -141.6
- CC(O)=Nc1c[nH]c(S(N)(=O)=O)nc1=N: CC(=O)Nc1cnc(S(N)(=O)=O)nc1N | -84.0 | -85.5
- CC(=O)Nc1cnc(S(N)(=O)=O)[nH]c1=N: CC(=O)Nc1cnc(S(N)(=O)=O)nc1N | -34.4 | -34.1
- C=C(O)Nc1cnc(S(N)(=O)=O)nc1N: CC(=O)Nc1cnc(S(N)(=O)=O)nc1N | -104.3 | -105.1
- N#CN1CCC(=C(O)O)C=C1O: N#CN1CCC(C(=O)O)CC1=O | -158.5 | -155.0
- N#CN1CCC(C(=O)O)C=C1O: N#CN1CCC(C(=O)O)CC1=O | -73.1 | -72.2
- N#CN1CCC(=C(O)O)CC1=O: N#CN1CCC(C(=O)O)CC1=O | -100.4 | -96.7
- CC(C)c1ccc2c(c1)=NCC=2S: CC(C)c1ccc2c(S)c[nH]c2c1 | -99.9 | -97.8
- CC(C)c1ccc2c(c1)NCC2=S: CC(C)c1ccc2c(S)c[nH]c2c1 | -33.8 | -35.4
- CC(C)=c1ccc2c(c1)NCC=2S: CC(C)c1ccc2c(S)c[nH]c2c1 | -126.4 | -120.8